# Conformers (computed, gas phase, atoms numbered as in the SMILES, hydrogens last, from a machine-learned potential, ±0.004 eV)

## CN(/C=C\CF)C[SiH3]

| conformer | shape | relative energy (eV) |
| --- | --- | --- |
| 1 | C1-N2-C3-C4 178°; C3-C4-C5-F6 -91°; C1-N2-C7-Si8 89° | 0.000 |
| 2 | C1-N2-C3-C4 0°; C3-C4-C5-F6 -83°; C1-N2-C7-Si8 -75° | 0.012 |
| 3 | C1-N2-C3-C4 -168°; C3-C4-C5-F6 73°; C1-N2-C7-Si8 71° | 0.042 |

## CN(/C=C\CF)Cc1ccc(C(F)(F)F)cc1

| conformer | shape | relative energy (eV) |
| --- | --- | --- |
| 1 | C1-N2-C3-C4 165°; C3-C4-C5-F6 80°; C1-N2-C7-C8 -76°; N2-C7-C8-C9 162°; C10-C11-C12-F13 21° | 0.000 |
| 2 | C1-N2-C3-C4 -167°; C3-C4-C5-F6 -79°; C1-N2-C7-C8 80°; N2-C7-C8-C9 -169°; C10-C11-C12-F13 65° | 0.001 |
| 3 | C1-N2-C3-C4 1°; C3-C4-C5-F6 82°; C1-N2-C7-C8 65°; N2-C7-C8-C9 42°; C10-C11-C12-F13 77° | 0.017 |
| 4 | C1-N2-C3-C4 7°; C3-C4-C5-F6 77°; C1-N2-C7-C8 -70°; N2-C7-C8-C9 -36°; C10-C11-C12-F13 34° | 0.036 |
| 5 | C1-N2-C3-C4 -7°; C3-C4-C5-F6 80°; C1-N2-C7-C8 -69°; N2-C7-C8-C9 157°; C10-C11-C12-F13 169° | 0.041 |

## CN(/C=C/CF)Cc1ccc(N)cc1

| conformer | shape | relative energy (eV) |
| --- | --- | --- |
| 1 | C1-N2-C3-C4 7°; C3-C4-C5-F6 108°; C1-N2-C7-C8 58°; N2-C7-C8-C9 52°; C10-C11-N12-H26 -27° | 0.000 |
| 2 | C1-N2-C3-C4 7°; C3-C4-C5-F6 108°; C1-N2-C7-C8 58°; N2-C7-C8-C9 51°; C10-C11-N12-H26 27° | 0.000 |
| 3 | C1-N2-C3-C4 -7°; C3-C4-C5-F6 107°; C1-N2-C7-C8 65°; N2-C7-C8-C9 46°; C10-C11-N12-H26 156° | 0.005 |
| 4 | C1-N2-C3-C4 5°; C3-C4-C5-F6 -104°; C1-N2-C7-C8 59°; N2-C7-C8-C9 53°; C10-C11-N12-H26 -157° | 0.008 |

## CN(/C=C\CF)Cc1ccccc1

| conformer | shape | relative energy (eV) |
| --- | --- | --- |
| 1 | C1-N2-C3-C4 165°; C3-C4-C5-F6 81°; C1-N2-C7-C8 -77°; N2-C7-C8-C9 -18° | 0.000 |
| 2 | C1-N2-C3-C4 1°; C3-C4-C5-F6 83°; C1-N2-C7-C8 65°; N2-C7-C8-C9 -133° | 0.009 |
| 3 | C1-N2-C3-C4 -2°; C3-C4-C5-F6 77°; C1-N2-C7-C8 -65°; N2-C7-C8-C9 -29° | 0.037 |
| 4 | C1-N2-C3-C4 175°; C3-C4-C5-F6 90°; C1-N2-C7-C8 60°; N2-C7-C8-C9 81° | 0.075 |